Computed geometry (isolated molecules, Å, at the energy minimum):

16
C6H7NO2
H -2.549 -0.415 0.236
C -2.071 -1.354 -0.039
C 1.451 1.245 -0.181
O 1.420 -0.535 1.010
H -0.294 -2.488 0.441
H 3.043 2.707 -0.456
O 1.388 3.185 -1.517
H -1.913 -1.352 -1.116
H -0.634 1.031 -0.978
C 0.169 0.665 -0.367
H -0.923 -1.560 1.782
H -2.755 -2.164 0.202
C -0.755 -1.535 0.704
N 2.199 0.540 0.634
C 0.212 -0.448 0.405
C 2.012 2.477 -0.761

Structure: CCc1cc(C=O)no1

58
C21H34OS2
H -3.221 2.976 2.840
C -2.376 -0.764 -2.763
H -1.556 2.760 -1.125
H -2.385 0.327 -2.762
C 3.072 -2.259 -1.352
H -1.623 -2.256 -4.163
C -1.583 2.306 -0.138
H 1.502 -0.720 1.320
H 3.070 -1.459 -2.092
C -2.158 -2.769 -1.257
H -0.244 5.858 1.799
C 3.978 -0.766 0.414
C -2.413 2.492 2.289
H -2.497 -0.750 -0.593
C -1.947 -1.259 -1.389
H -1.197 2.318 4.044
H 3.938 -3.325 1.037
C -0.545 4.814 1.738
H -1.771 -3.277 -2.148
C -0.879 1.192 0.074
H 1.785 1.203 0.009
H 4.045 -2.752 -1.402
H -0.288 2.180 2.554
H -3.477 2.983 0.497
H 2.024 0.266 -1.459
S 0.240 -1.452 -2.880
C 1.509 -0.976 0.255
O -1.556 -3.324 -0.103
H 0.188 -3.645 0.830
H 2.315 -2.985 -1.643
C 0.136 -1.654 -0.036
C -0.709 4.199 3.119
C -0.143 -3.146 -0.077
S -2.100 4.819 0.819
C -1.345 -1.279 -3.771
H 0.211 4.276 1.162
C -0.462 -0.937 -1.253
H -3.379 -1.103 -3.027
H 2.248 -3.717 0.767
H -0.890 0.733 1.058
H 0.312 -3.631 -0.945
H -0.112 1.124 -1.896
H 3.856 -0.372 1.426
H 2.697 -2.596 2.058
C 2.844 -1.735 0.064
H -3.222 -2.987 -1.174
H -1.469 4.758 3.669
H 4.016 0.077 -0.275
C 2.928 -2.912 1.039
C -2.445 3.027 0.858
H -1.214 -0.598 -4.608
H 4.938 -1.280 0.366
C -0.050 0.529 -0.984
H -0.509 -1.323 0.785
H -2.638 1.422 2.269
H 0.231 4.293 3.668
C 1.420 0.346 -0.555
C -1.100 2.727 3.037

Structure: CC(C)(C)[C@H]1C[C@H](/C=C/[C@H]2CCCCS2)[C@]23SCC[C@H]2COC[C@@H]13

58
C21H34OS2
H 2.380 -3.111 1.496
C 1.113 -1.342 1.356
C 2.243 3.646 1.271
C 1.035 -1.201 2.879
H -0.796 2.448 0.128
C 1.289 0.036 0.725
C -1.440 -2.327 -2.476
H -1.169 -0.116 -0.857
H 4.365 -1.521 0.501
H 2.251 -2.410 -0.113
C 0.258 2.265 0.362
H 1.333 1.397 3.192
H 0.186 -1.790 0.991
C -0.080 4.195 1.955
H 0.428 2.029 -1.829
C 0.355 1.064 2.831
H -0.385 4.638 -0.728
H -3.926 -2.550 -3.685
H -0.680 0.534 1.142
H -4.868 -4.479 -2.467
H -4.079 -3.957 -0.981
H 1.865 -0.203 -1.369
H 0.930 5.616 -0.070
H -2.770 -5.758 -2.071
H 1.966 2.109 -0.981
H 0.733 -2.150 3.321
H 2.536 4.660 1.546
C 1.027 0.192 -0.793
C 3.567 -1.313 1.209
C -0.227 -0.498 -1.236
H -1.141 4.146 1.702
H 2.397 3.007 2.139
H -2.823 -1.667 -0.978
S -1.238 -4.002 -1.779
C 0.785 3.648 0.817
C 2.324 -2.169 0.948
H 2.020 -0.932 3.279
H 2.919 3.310 0.485
H -2.831 -0.704 -2.456
H 3.953 -1.464 2.215
H -2.647 -4.799 -3.545
H 0.172 5.240 2.142
C -2.776 -1.725 -2.069
H 1.286 4.314 -1.202
C -3.961 -2.531 -2.592
H -4.889 -2.026 -2.318
C 0.281 1.030 1.315
O 0.080 -0.249 3.310
S 3.061 0.436 1.053
C -2.742 -4.741 -2.459
C 0.947 1.725 -0.921
C -3.990 -3.964 -2.069
H -0.421 1.690 3.261
C 0.646 4.606 -0.370
H 0.077 3.652 2.884
H -1.419 -2.444 -3.565
H 0.718 -1.933 -2.425
C -0.229 -1.555 -2.051

Structure: CC(C)(C)[C@H]1C[C@H](/C=C/[C@@H]2CCCCS2)[C@]23SCC[C@H]2COC[C@@H]13

58
C21H34OS2
H 1.081 -0.125 4.002
C -2.248 1.791 -0.410
H -2.805 -1.657 2.916
H -0.200 2.210 -1.075
C 2.008 -0.294 -2.427
H 3.595 1.714 -3.968
H -2.188 -1.309 -1.029
H 2.441 -2.273 -3.094
H -5.190 1.195 -0.542
C -0.727 -1.070 3.243
C -0.350 -0.691 1.795
H -4.619 -0.242 -1.391
C 4.924 0.157 -3.278
C -1.918 0.448 0.250
C -4.309 0.607 -0.788
H -1.270 3.616 -1.025
H 3.585 -0.760 -4.686
C -1.372 -0.800 -0.512
H 4.708 -1.879 -3.940
H -2.836 2.321 0.347
H -0.435 -2.782 4.534
H 0.825 -2.591 3.311
H 0.062 0.816 0.473
H -0.764 -3.218 2.858
H 0.042 2.210 2.520
C -2.220 -0.983 3.541
H 4.709 2.239 -2.707
H -0.171 -2.405 0.397
C -3.242 1.472 -1.507
C -0.314 -0.478 -1.527
C -0.786 2.051 1.832
C 4.092 1.408 -3.045
H 5.685 0.373 -4.032
H -2.598 0.029 3.393
H -3.697 2.365 -1.933
S 2.842 1.183 -1.757
H -0.126 -0.490 5.238
H -2.401 -1.257 4.582
H 5.442 -0.104 -2.354
C -0.899 -1.652 0.693
C 0.996 -0.698 -1.404
S -3.613 -0.005 0.811
H -1.724 2.237 2.365
C -0.248 -2.501 3.497
H -2.781 0.909 -2.319
C -0.746 0.677 1.199
O -0.610 3.041 0.797
C 3.002 -1.412 -2.724
C 0.010 -0.144 4.212
H -0.663 -0.001 -2.439
H 0.744 -0.737 1.781
H 3.477 -1.711 -1.785
H 1.498 0.002 -3.349
H -1.772 -2.179 1.076
H -0.368 0.876 4.158
C 4.069 -1.018 -3.739
H 1.396 -1.157 -0.504
C -1.025 2.677 -0.530

Structure: CC(C)(C)[C@H]1C[C@H](/C=C/[C@@H]2CCCCS2)[C@]23SCC[C@@H]2COC[C@@H]13

42
C15H22N2O2S
C 4.228 -0.021 1.374
H 0.850 1.395 -0.198
O -2.302 -0.347 2.532
H 4.562 -1.471 -0.177
H 3.572 1.364 2.875
H -0.278 -1.967 2.431
H -2.593 -1.123 0.164
C -0.058 0.032 -2.505
C -0.516 1.288 -1.853
C 3.826 -0.940 0.410
H -2.750 2.533 0.571
C -0.255 -2.069 1.345
C -1.989 -0.539 -0.531
C -3.102 1.767 1.257
C 3.269 0.652 2.120
H -3.499 2.230 2.158
H -2.649 0.228 -0.933
H 0.464 -2.844 1.078
H 1.169 0.936 2.501
C 2.473 -1.169 0.192
H 0.754 -0.460 -1.972
C -0.859 0.148 0.308
H -0.822 -2.176 -1.292
C -1.591 -1.494 -1.672
H -1.240 -2.387 1.020
O -0.863 1.671 2.549
H 1.405 1.593 -2.997
C 1.505 -0.492 0.937
N -1.144 -0.813 -2.901
N 0.139 -0.827 0.679
H -2.471 -2.089 -1.919
H -0.134 1.724 -3.972
C 0.355 1.355 -3.083
H -3.849 1.129 0.797
H 5.279 0.166 1.542
H -0.850 -1.514 -3.571
H 2.151 -1.877 -0.561
C -0.220 1.392 -0.389
C 1.912 0.413 1.917
S -1.741 0.780 1.835
H -0.601 2.315 0.048
H -1.542 1.510 -2.113

Structure: CN(c1ccccc1)[C@]1(S(C)(=O)=O)CCN[C@H]2C[C@@H]2C1

42
C15H22N2O2S
H 2.231 -0.566 -1.231
C 1.438 -0.378 -1.955
H 1.829 -3.938 1.613
H -2.273 -1.922 -0.634
C 0.601 1.596 1.867
O -2.350 0.914 1.439
N 1.668 0.948 -2.519
H 1.877 -1.806 0.388
H -3.445 -1.483 0.635
H 1.274 1.349 2.684
H -1.529 1.974 -2.553
C 0.072 -0.513 -1.283
C -0.199 -2.119 3.616
O -2.851 0.732 -0.983
C -0.198 1.972 -0.790
H -0.787 -0.089 3.259
C 0.535 1.503 -3.194
H -0.706 -0.466 -2.046
C 0.512 -3.218 3.148
H 0.023 -1.510 -0.848
H -1.763 -1.873 1.092
H 1.484 -1.173 -2.712
C -0.201 -0.924 2.905
H -0.850 2.637 -0.221
H -0.767 -2.191 4.534
H 0.509 -4.147 3.701
H 1.151 3.533 -2.601
C -2.401 -1.439 0.329
C 0.518 -0.807 1.711
H 2.488 0.947 -3.108
C 1.263 -1.903 1.270
C -0.496 2.081 -2.264
S -2.091 0.302 0.162
H 0.828 2.294 -0.636
H -0.102 3.501 -3.932
H 1.024 2.443 1.337
H -0.368 1.883 2.276
C 0.362 2.991 -3.102
N 0.547 0.425 0.983
C 1.246 -3.102 1.974
H 0.169 1.009 -4.092
C -0.275 0.534 -0.218

Structure: CN(c1ccccc1)[C@]1(S(C)(=O)=O)CCN[C@@H]2C[C@@H]2C1